**Computed reaction energies (gas phase, 298.15 K, ±0.9 kcal/mol)**

| reaction | type | ΔH (kcal/mol) |
| --- | --- | --- |
| O=S(=O)(NCC(F)(F)F)c1cccc(Br)c1 + ClCl (chlorine) = O=S(=O)(NCC(F)(F)F)c1cc(Cl)cc(Br)c1 + Cl (hydrogen chloride) | chlorination of the aromatic ring | -27.8 |
| O=S(=O)(NCC(F)(F)F)c1cccc(C2CC2)c1 + ClCl (chlorine) = O=S(=O)(NCC(F)(F)F)c1cccc(C2CC2Cl)c1 + Cl (hydrogen chloride) | chlorination of a saturated carbon | -27.7 |
| O=S(=O)(NCC(F)(F)F)c1cccc(Cl)c1 + ClCl (chlorine) = O=S(=O)(NCC(F)(F)F)c1cc(Cl)cc(Cl)c1 + Cl (hydrogen chloride) | chlorination of the aromatic ring | -27.8 |
| O=S(=O)(NCC(F)(F)F)c1ccccc1 + ClCl (chlorine) = O=S(=O)(NCC(F)(F)F)c1cccc(Cl)c1 + Cl (hydrogen chloride) | chlorination of the aromatic ring | -28.4 |
| O=S(=O)(NCC1CC1)c1cccc(Br)c1 + Cl (hydrogen chloride) = O=S(=O)(NCC1CC1)c1cccc(Cl)c1 + Br (hydrogen bromide) | exchange of bromine for chlorine | 1.1 |
| O=S(=O)(NCC1CC1)c1cccc(C2CC2)c1 + O[N+](=O)[O-] (nitric acid) = O=[N+]([O-])c1c(C2CC2)cccc1S(=O)(=O)NCC1CC1 + O (water) | nitration of the aromatic ring with nitric acid | -24.6 |
| O=S(=O)(NCC1CC1)c1cccc(CO)c1 = O=Cc1cccc(S(=O)(=O)NCC2CC2)c1 + [H][H] (hydrogen) | loss of hydrogen from the alcohol | 14.3 |
| O=S(=O)(NCC1CC1)c1cccc(Cl)c1 + C (methane) = CC1CC1 (methylcyclopropane) + CNS(=O)(=O)c1cccc(Cl)c1 | exchange of groups with methane | 5.4 |
| O=S(=O)(NCC1CC1)c1cccc(F)c1 + [H][H] (hydrogen) = CC(C)CNS(=O)(=O)c1cccc(F)c1 | opening of the three-membered ring with hydrogen | -37.4 |
| O=S(=O)(NCC1CC1)c1cccc(O)c1 + ClCl (chlorine) = O=S(=O)(NCC1(Cl)CC1)c1cccc(O)c1 + Cl (hydrogen chloride) | chlorination of a saturated carbon | -30.2 |
| O=S(=O)(NCCO)c1cccc(Cl)c1 + ClCl (chlorine) = O=S(=O)(NC(Cl)CO)c1cccc(Cl)c1 + Cl (hydrogen chloride) | chlorination of a saturated carbon | -32.4 |
| O=S(=O)(NCCO)c1cccc(F)c1 + C (methane) = CCO (ethanol) + CNS(=O)(=O)c1cccc(F)c1 | exchange of groups with methane | 5.7 |